Bond dissociation enthalpies of CC(=O)NC(O)C(C)=O (computed, gas phase, 298.15 K, from a machine-learned potential, ±0.02 eV):

bond	radicals formed	bond dissociation enthalpy (eV)
N-H	CC(=O)[N]C(O)C(C)=O + hydrogen atom, [H]	4.852
O-H	CC(=O)NC([O])C(C)=O + hydrogen atom, [H]	4.610
C-H	[CH2]C(=O)NC(O)C(C)=O + hydrogen atom, [H]	4.347
C-N	acetyl radical, C[C]=O + CC(=O)C([NH])O	4.199
C-H	[CH2]C(=O)C(O)NC(C)=O + hydrogen atom, [H]	4.165
C-C	methyl radical, [CH3] + CC(=O)C(O)N[C]=O	3.946
C-C	CC(=O)NC(O)[C]=O + methyl radical, [CH3]	3.904
C-N	CC([NH])=O + CC(=O)[CH]O	3.558
C-O	CC(=O)[CH]NC(C)=O + hydroxyl radical, [OH]	3.530
C-C	CC(=O)N[CH]O + acetyl radical, C[C]=O	3.416
C-H	CC(=O)N[C](O)C(C)=O + hydrogen atom, [H]	3.280